Heats of reaction (computed, isolated molecules, 298.15 K, from a machine-learned potential, ±0.6 kcal/mol)

reaction,type,reaction enthalpy (kcal/mol),ΔG (kcal/mol)
C#CC1COC(C=C)C1 + C → C#C + C=CC1CC(C)CO1,exchange of groups with methane,6.3,6.4
NC(=O)C1COOO1 + C → CC1COOO1 + NC=O,exchange of groups with methane,7.5,5.2
CCCC(C)C(C)=O + C → CCC(C)=O + CCCC,exchange of groups with methane,3.4,1.1